Distorted molecules, calculated positions (pm), relaxed positions (pm), forces (nN, ±0.014) and work on the way back, half of force times distance (zJ). Atoms in the order of the SMILES, hydrogens last

# CC(C)(C)[C@@H](O)CC(=O)CC=O

28
positions, relaxed positions, forces, work
C 193.5 -75.5 -96.9 189.7 -72.7 -101.3 -3.242 3.655 -17.262 49
C 42.3 -112.2 -137.3 42.6 -105.1 -126.8 5.879 3.689 11.031 72
C 16.6 -234.7 -57.5 7.3 -239.3 -63.2 -5.339 -5.015 -2.988 45
C 21.4 -109.6 -274.7 19.5 -113.1 -277.7 -4.746 -6.004 -5.172 23
C -33.0 2.1 -79.0 -46.1 7.5 -71.4 -7.985 -5.687 8.352 69
O -175.9 -25.3 -107.8 -181.0 -23.3 -102.9 -1.996 3.435 1.050 11
C -28.2 28.5 80.0 -32.3 30.2 78.5 -0.765 -2.556 0.670 -1
C -132.3 148.7 135.0 -114.8 146.1 127.8 18.411 -13.051 7.210 152
O -188.9 204.8 60.6 -194.1 205.8 57.9 -13.404 11.541 -13.301 59
C -101.1 185.5 271.7 -95.8 187.0 272.4 4.768 -6.607 3.634 9
C 25.2 259.4 307.5 33.6 261.4 295.5 5.079 -2.746 -12.222 92
O 115.7 272.6 216.4 117.9 279.2 211.2 -4.759 0.181 5.944 -20
H 217.2 35.4 -136.2 215.6 26.2 -139.6 -0.743 -3.580 1.123 15
H 215.9 -75.3 -6.2 214.9 -75.8 4.7 2.860 -1.060 12.408 66
H 249.3 -141.9 -165.2 252.7 -145.7 -152.0 0.708 0.333 1.404 10
H 33.3 -245.6 49.1 31.0 -241.1 43.2 0.612 1.126 -0.174 2
H 54.9 -322.4 -108.8 64.5 -319.0 -110.8 1.765 -0.146 0.154 8
H -91.9 -267.1 -76.8 -98.7 -261.2 -75.5 1.358 1.395 1.197 0
H 42.8 -19.4 -321.0 43.3 -18.0 -325.5 0.239 2.769 -1.242 5
H -88.1 -143.5 -287.5 -84.1 -137.5 -299.9 2.331 1.590 -0.596 13
H 76.0 -188.4 -324.0 83.7 -189.8 -321.3 0.853 -0.429 -0.561 3
H -13.0 85.7 -122.2 -16.8 100.1 -122.3 2.671 8.449 -4.581 56
H -233.9 56.6 -81.3 -231.7 55.5 -80.7 3.351 -3.620 -1.196 5
H 81.4 50.1 105.3 71.1 49.8 107.3 -2.807 -0.104 0.489 15
H -68.6 -66.9 137.9 -65.2 -58.6 133.5 1.895 2.606 -1.972 18
H -171.8 243.6 302.1 -178.4 251.2 303.2 -7.645 5.484 3.677 48
H -104.8 87.7 335.8 -95.4 99.4 338.0 0.190 2.765 -1.360 16
H 42.5 288.8 403.7 47.1 300.4 397.8 0.462 1.587 4.283 -2

Sum of the work: 838 zJ. Energy above the relaxed shape: 823 zJ

# C=CCC/C=C\CC

22
positions, relaxed positions, forces, work
C -44.0 23.8 -251.5 -44.0 23.8 -251.5 1.464 -3.010 -3.838 0
C -35.8 108.5 -155.6 -45.3 110.6 -150.6 -7.270 3.506 5.880 53
C 75.3 180.4 -96.3 75.3 180.4 -96.3 2.339 0.324 -0.222 0
C 103.0 143.3 50.3 103.0 143.3 50.3 -0.142 -0.070 0.001 0
C 149.4 1.7 65.1 149.4 1.7 65.1 0.080 0.012 -0.015 0
C 80.7 -101.3 115.1 80.7 -101.3 115.1 -0.043 -0.029 0.007 0
C -59.7 -100.6 167.2 -59.7 -100.6 167.2 0.014 0.016 0.033 0
C -150.5 -190.2 83.2 -150.5 -190.2 83.2 -0.035 0.011 -0.023 0
H 48.2 -1.4 -302.3 48.2 -1.4 -302.3 -0.026 -0.389 -0.448 0
H -134.4 -24.3 -285.8 -134.4 -24.3 -285.8 -0.034 0.211 0.246 0
H -139.5 132.7 -101.4 -139.5 132.7 -101.4 3.328 -0.731 -1.660 0
H 60.6 288.5 -102.6 60.6 288.5 -102.6 -0.171 -0.114 -0.082 0
H 162.4 156.0 -157.6 162.4 156.0 -157.6 0.556 0.292 0.218 0
H 13.3 161.8 109.4 13.3 161.8 109.4 -0.023 -0.009 -0.019 0
H 180.3 210.2 89.0 180.3 210.2 89.0 -0.038 -0.002 -0.070 0
H 249.4 -18.2 27.9 249.4 -18.2 27.9 -0.024 0.005 0.007 0
H 129.6 -198.3 116.0 129.6 -198.3 116.0 0.002 0.000 0.001 0
H -59.7 -136.7 270.4 -59.7 -136.7 270.4 0.001 0.008 -0.012 0
H -99.8 0.7 169.4 -99.8 0.7 169.4 0.001 -0.014 -0.017 0
H -154.1 -154.7 -19.8 -154.1 -154.7 -19.8 -0.010 0.002 0.017 0
H -252.0 -191.8 122.9 -252.0 -191.8 122.9 0.027 0.001 -0.006 0
H -113.3 -292.6 81.8 -113.3 -292.6 81.8 0.008 -0.021 0.004 0

Sum of the work: 53 zJ. Energy above the relaxed shape: 56 zJ

# FC(F)(F)c1ccc(/C=C\C=C\[SiH3])cc1

26
positions, relaxed positions, forces, work
F -237.3 -99.7 446.1 -242.0 -93.6 436.8 -2.723 1.776 -4.354 32
C -290.7 -64.5 313.2 -288.1 -67.3 313.6 0.658 -4.840 2.356 8
F -329.4 -184.6 259.8 -330.0 -183.9 262.8 0.521 1.076 1.174 2
F -397.2 9.5 317.5 -395.5 10.9 328.0 -1.244 0.583 2.092 10
C -189.2 -3.8 233.0 -182.9 -4.0 227.6 5.816 1.513 -3.821 28
C -78.5 -81.0 174.0 -81.0 -83.5 176.0 -8.498 -3.173 6.164 21
C 12.1 -24.2 102.1 19.2 -26.1 99.3 9.179 0.780 -5.290 39
C 23.7 115.0 74.3 18.9 111.3 72.4 -3.942 0.459 1.102 8
C 122.0 178.4 -10.7 123.5 176.1 -8.0 2.032 -2.485 -2.369 1
C 181.7 128.0 -124.6 181.3 128.6 -119.9 -1.034 0.197 1.182 3
C 142.0 1.6 -190.6 146.6 6.4 -190.4 4.031 2.562 -2.419 15
C 214.6 -38.9 -301.9 215.8 -40.2 -296.3 -1.481 0.496 3.250 8
Si 173.5 -192.7 -393.3 167.7 -194.1 -387.4 -0.084 -1.241 1.927 7
C -79.8 194.7 128.2 -82.7 189.8 127.7 -1.436 -1.130 0.242 5
C -188.7 131.3 203.8 -183.6 133.0 204.1 1.179 2.809 0.045 5
H -83.0 -189.6 195.1 -79.9 -189.7 196.2 0.617 1.248 -0.491 1
H 98.4 -90.8 64.0 99.8 -87.7 62.1 -2.363 1.808 0.848 0
H 157.3 269.5 27.9 154.7 273.9 26.9 0.585 2.031 0.273 4
H 260.7 187.8 -175.2 259.2 188.7 -165.5 -1.096 -0.752 0.817 4
H 57.1 -45.0 -150.1 58.6 -47.3 -156.8 -1.519 -1.429 0.105 0
H 301.9 22.8 -320.3 303.2 16.5 -327.6 -0.050 -0.048 -0.503 2
H 55.8 -251.2 -325.2 48.8 -251.7 -321.6 -0.086 0.120 -0.079 0
H 135.5 -159.4 -526.5 136.2 -164.2 -528.5 -0.046 0.049 -1.738 2
H 278.2 -299.4 -381.5 277.7 -292.7 -385.5 -0.137 0.716 -0.502 3
H -85.0 304.1 102.8 -83.3 296.4 109.3 0.056 -2.010 0.807 10
H -266.9 198.6 246.1 -262.4 194.4 245.0 1.065 -1.116 -0.812 5

Sum of the work: 225 zJ. Energy above the relaxed shape: 230 zJ

# CS[C@@H](O)/C=C/C#N

15
positions, relaxed positions, forces, work
C -119.7 -170.2 -30.0 -119.7 -170.2 -30.0 -0.260 -0.032 2.494 0
S -91.4 -121.7 160.1 -93.9 -126.1 142.9 -0.704 -1.238 -4.789 45
C 44.1 -8.8 125.5 44.1 -8.8 125.5 0.523 0.571 1.168 0
O 161.1 -68.5 75.8 161.1 -68.5 75.8 -0.227 -0.177 -0.051 0
C 5.7 104.8 37.3 5.7 104.8 37.3 -0.225 -0.133 -0.063 0
C 65.9 131.2 -79.1 65.9 131.2 -79.1 0.043 -0.065 0.078 0
C 22.5 239.0 -162.2 22.5 239.0 -162.2 0.023 -0.018 0.048 0
N -12.6 325.6 -230.6 -12.6 325.6 -230.6 -0.013 0.056 -0.050 0
H -192.7 -250.9 -30.1 -192.7 -250.9 -30.1 0.050 0.076 0.213 0
H -27.0 -205.7 -74.3 -27.0 -205.7 -74.3 0.140 0.185 0.510 0
H -158.9 -86.2 -86.7 -158.9 -86.2 -86.7 0.083 0.203 0.503 0
H 58.0 28.1 227.6 58.0 28.1 227.6 0.586 0.570 -0.062 0
H 176.1 -149.0 126.1 176.1 -149.0 126.1 -0.002 0.009 0.000 0
H -77.6 164.9 71.1 -77.6 164.9 71.1 0.015 -0.009 0.002 0
H 149.3 71.8 -113.6 149.3 71.8 -113.6 -0.034 0.006 0.000 0

Sum of the work: 45 zJ. Energy above the relaxed shape: 51 zJ

# CC(=O)CC(=O)OC(F)(F)F

16
positions, relaxed positions, forces, work
C -58.6 9.0 271.1 -65.8 6.1 275.1 -9.933 -2.773 2.413 45
C -51.8 60.2 139.9 -48.2 40.0 129.7 11.812 -12.680 1.711 141
O -125.1 106.4 69.1 -125.1 110.1 68.5 -9.037 7.534 -6.798 16
C 81.0 -29.6 62.1 75.4 -18.9 62.5 -0.001 14.336 3.024 77
C 59.4 51.6 -72.9 81.9 22.9 -81.3 12.285 -2.320 0.619 169
O 145.5 128.3 -120.2 147.3 111.1 -126.9 -4.663 0.615 2.365 -17
O 12.5 -46.6 -139.6 -2.3 -57.7 -155.6 -8.762 -5.026 -9.259 167
C -15.4 -32.0 -298.1 -18.0 -29.0 -288.8 -13.647 8.379 14.791 99
F -94.3 -122.4 -340.0 -105.6 -116.1 -335.8 -0.426 -0.251 -0.302 1
F -61.9 107.2 -307.9 -64.5 92.9 -308.3 -2.623 -4.603 0.038 36
F 88.7 -17.9 -339.7 95.3 -43.0 -355.7 19.583 -1.943 -10.707 175
H -160.4 30.6 310.2 -157.6 50.3 312.0 0.545 0.930 0.214 10
H 4.8 52.6 331.2 19.1 43.8 332.1 5.721 3.272 5.115 29
H -63.8 -98.9 291.5 -68.4 -102.0 288.3 1.588 0.247 -1.821 -1
H 66.5 -131.3 65.9 72.1 -127.5 70.7 -0.390 -3.173 -0.265 -8
H 174.6 20.4 109.2 164.7 17.2 113.4 -2.053 -2.544 -1.139 12

Sum of the work: 950 zJ. Energy above the relaxed shape: 1031 zJ